## Proton affinities, calculated (gas phase, 298.15 K, machine-learned potential, ±0.5 kcal/mol)

### C#CC1COC(F)C1

ion formed: atom; proton affinity (kcal/mol)
- C#CC1C[OH+]C(F)C1: O; 183.8

### C#CC1COC(N(C)C)C1

- C#CC1COC([NH+](C)C)C1: N; 228.0

### C#CC1COC(NC(C)=O)C1

- C#CC1COC(NC(C)=[OH+])C1: O; 218.3

### C#CC1COC(OC(C)=O)C1

- C#CC1COC(OC(C)=[OH+])C1: O; 207.9